Computed bonds broken and formed (gas phase, 298.15 K, bond dissociation enthalpies in kJ/mol, from a machine-learned potential, ±2 kJ/mol):

c1cnc2c(n1)CCO2 + CCl -> C + Clc1cnc2c(n1)OCC2
Broken: H-C in c1cnc2c(n1)CCO2 455.5, C-Cl in CCl 349.7
Formed: H-C in C 438.0, C-Cl in Clc1cnc2c(n1)OCC2 389.6
ΔH = 805.2 - 827.6 = -22.4 kJ/mol